# Calculated conformers (gas phase, atoms numbered as in the SMILES, hydrogens last, machine-learned potential, ±0.1 kcal/mol)

## CN[C@@]1(Cl)CCNC[C@@H](OC)C1

conformer  shape                                   energy above the lowest (kcal/mol)
1          C1-N2-C3-Cl4 63°; C8-C9-O10-C11 -67°    0.00
2          C1-N2-C3-Cl4 62°; C8-C9-O10-C11 -149°   0.92
3          C1-N2-C3-Cl4 64°; C8-C9-O10-C11 -84°    1.06
4          C1-N2-C3-Cl4 -56°; C8-C9-O10-C11 -156°  1.22
5          C1-N2-C3-Cl4 -59°; C8-C9-O10-C11 -82°   3.34

## CN[C@@]1(Cl)CN[C@@H]2[C@H]1C[C@]1(O)CCC[C@@H]21

conformer  shape                                   energy above the lowest (kcal/mol)
1          C1-N2-C3-Cl4 60°; C9-C10-O11-H27 -74°   0.00
2          C1-N2-C3-Cl4 -62°; C9-C10-O11-H27 -74°  0.25
3          C1-N2-C3-Cl4 -59°; C9-C10-O11-H27 -72°  2.98

## CN[C@@]1(Cl)CN[C@@H]2[C@H]3CCC[C@]3(O)C[C@@H]21

conformer  shape                                    energy above the lowest (kcal/mol)
1          C1-N2-C3-Cl4 -60°; C11-C12-O13-H31 -66°  0.00
2          C1-N2-C3-Cl4 65°; C11-C12-O13-H31 -66°   1.99
3          C1-N2-C3-Cl4 -60°; C11-C12-O13-H31 48°   2.63
4          C1-N2-C3-Cl4 58°; C11-C12-O13-H31 -69°   3.51

## CN[C@@]1(Cl)CN[C@H]2[C@@H]3CCC[C@]3(O)C[C@@H]21

conformer  shape                                    energy above the lowest (kcal/mol)
1          C1-N2-C3-Cl4 64°; C11-C12-O13-H31 58°    0.00
2          C1-N2-C3-Cl4 61°; C11-C12-O13-H31 -62°   0.76
3          C1-N2-C3-Cl4 -58°; C11-C12-O13-H31 57°   0.91
4          C1-N2-C3-Cl4 -62°; C11-C12-O13-H31 163°  1.06
5          C1-N2-C3-Cl4 -58°; C11-C12-O13-H31 -63°  1.43

## CN[C@@]1(F)[C@@H](C#N)CC[C@@]1(F)O[C@@H](C=O)OC(F)(F)F

conformer  shape                                                                                                    energy above the lowest (kcal/mol)
1          C1-N2-C3-F4 49°; C9-C10-O12-C13 -59°; C10-O12-C13-C14 -56°; O12-C13-C14-O15 134°; O12-C13-O16-C17 84°    0.00
2          C1-N2-C3-F4 -53°; C9-C10-O12-C13 -62°; C10-O12-C13-C14 112°; O12-C13-C14-O15 -99°; O12-C13-O16-C17 81°   0.65
3          C1-N2-C3-F4 -52°; C9-C10-O12-C13 -48°; C10-O12-C13-C14 155°; O12-C13-C14-O15 -27°; O12-C13-O16-C17 128°  0.73
4          C1-N2-C3-F4 50°; C9-C10-O12-C13 -154°; C10-O12-C13-C14 163°; O12-C13-C14-O15 131°; O12-C13-O16-C17 142°  1.04
5          C1-N2-C3-F4 52°; C9-C10-O12-C13 -163°; C10-O12-C13-C14 111°; O12-C13-C14-O15 123°; O12-C13-O16-C17 147°  1.44

## CN[C@@]1(F)[C@@H](C#N)CC[C@]1(F)O[C@@H](C=O)OC(F)(F)F

conformer  shape                                                                                                    energy above the lowest (kcal/mol)
1          C1-N2-C3-F4 -54°; C9-C10-O12-C13 171°; C10-O12-C13-C14 134°; O12-C13-C14-O15 -25°; O12-C13-O16-C17 -49°  0.00
2          C1-N2-C3-F4 52°; C9-C10-O12-C13 163°; C10-O12-C13-C14 139°; O12-C13-C14-O15 128°; O12-C13-O16-C17 141°   0.94
3          C1-N2-C3-F4 -52°; C9-C10-O12-C13 165°; C10-O12-C13-C14 138°; O12-C13-C14-O15 127°; O12-C13-O16-C17 141°  1.25
4          C1-N2-C3-F4 -62°; C9-C10-O12-C13 68°; C10-O12-C13-C14 161°; O12-C13-C14-O15 131°; O12-C13-O16-C17 145°   1.28
5          C1-N2-C3-F4 -62°; C9-C10-O12-C13 62°; C10-O12-C13-C14 108°; O12-C13-C14-O15 139°; O12-C13-O16-C17 81°    2.25